**Computed conformers (isolated molecules, atoms numbered as in the SMILES, hydrogens last, from a machine-learned potential, ±0.1 kcal/mol)**

O=C[C@@H](/C=C\F)CC(=O)O

| conformer | shape | energy above the lowest (kcal/mol) |
| --- | --- | --- |
| 1 | O1-C2-C3-C4 -110°; C2-C3-C4-C5 -108°; C2-C3-C7-C8 66°; C3-C7-C8-O9 14°; C7-C8-O10-H17 -179° | 0.00 |
| 2 | O1-C2-C3-C4 -142°; C2-C3-C4-C5 42°; C2-C3-C7-C8 168°; C3-C7-C8-O9 -11°; C7-C8-O10-H17 179° | 0.75 |
| 3 | O1-C2-C3-C4 -135°; C2-C3-C4-C5 40°; C2-C3-C7-C8 69°; C3-C7-C8-O9 27°; C7-C8-O10-H17 -178° | 1.23 |
| 4 | O1-C2-C3-C4 15°; C2-C3-C4-C5 -162°; C2-C3-C7-C8 -73°; C3-C7-C8-O9 -136°; C7-C8-O10-H17 179° | 2.52 |
| 5 | O1-C2-C3-C4 -125°; C2-C3-C4-C5 -92°; C2-C3-C7-C8 76°; C3-C7-C8-O9 105°; C7-C8-O10-H17 4°; hydrogen bond O10-H···O1 1.87 Å | 3.17 |

C=C[C@@H](Br)OC(=O)Cc1cccs1

| conformer | shape | energy above the lowest (kcal/mol) |
| --- | --- | --- |
| 1 | C1-C2-C3-Br4 -124°; C2-C3-O5-C6 155°; C3-O5-C6-O7 -2°; O5-C6-C8-C9 69°; C6-C8-C9-C10 85° | 0.00 |
| 2 | C1-C2-C3-Br4 114°; C2-C3-O5-C6 155°; C3-O5-C6-O7 1°; O5-C6-C8-C9 78°; C6-C8-C9-C10 101° | 0.48 |
| 3 | C1-C2-C3-Br4 113°; C2-C3-O5-C6 157°; C3-O5-C6-O7 0°; O5-C6-C8-C9 81°; C6-C8-C9-C10 82° | 0.60 |
| 4 | C1-C2-C3-Br4 113°; C2-C3-O5-C6 157°; C3-O5-C6-O7 -5°; O5-C6-C8-C9 165°; C6-C8-C9-C10 85° | 0.86 |
| 5 | C1-C2-C3-Br4 -121°; C2-C3-O5-C6 155°; C3-O5-C6-O7 -5°; O5-C6-C8-C9 157°; C6-C8-C9-C10 89° | 0.93 |